Electron affinities of radicals, computed (isolated molecules, 298.15 K, from a machine-learned potential, ±0.5 kcal/mol):

radical: anion | electron affinity (kcal/mol)
C=C[C](OCC=CCl)C(C)=O: C=C[C-](OCC=CCl)C(C)=O | 45.3
[CH2]C(=O)C(C=C)OCC=CCl: C=CC(OCC=CCl)C([CH2-])=O | 51.8